Reaction enthalpies from bond strengths, computed (gas phase, 298.15 K, bond dissociation enthalpies in kJ/mol, machine-learned potential, ±2 kJ/mol):

CCC1NC1C(N)=O + methane (C) → acetamide (CC(N)=O) + CCC1CN1; broken C-C in CCC1NC1C(N)=O 402, C-H in methane (C) 438; formed C-C in acetamide (CC(N)=O) 367, C-H in CCC1CN1 438; ΔH 840 - 805 = 35 kJ/mol